# Geometry, computed (gas phase, Å, at the energy minimum)

45
C15H26N2OS
H 0.37 0.74 -0.88
C -1.25 4.22 -3.76
H -0.13 1.01 2.04
H -0.94 5.22 -3.49
C -1.10 1.72 -3.02
O 1.15 -0.34 1.33
H -1.09 -1.07 0.05
H -1.52 -0.22 -2.22
H -0.72 1.94 -0.21
H 4.41 -2.38 1.19
C 1.45 -1.72 1.32
C -0.20 -0.02 1.69
S -3.44 2.48 -4.14
C -1.10 -0.06 0.46
H -2.13 0.15 0.77
H -2.58 1.05 -1.63
C -1.94 1.47 -4.28
H -0.05 1.50 -3.25
C -0.68 0.93 -0.62
H 0.83 -0.40 4.17
N 2.50 -1.96 0.34
C -0.78 -0.88 2.82
H -2.23 0.42 -4.37
C 3.48 -2.89 0.94
H 3.53 -3.74 2.97
H -0.95 3.50 -1.69
N 0.95 -2.46 3.62
H -0.98 3.92 -4.77
C 2.81 -3.41 2.22
H 0.55 -2.30 1.07
H 2.69 -1.40 2.99
H -1.20 -1.80 2.41
H 3.71 -3.71 0.25
H 2.92 -1.08 0.11
H 2.13 -4.23 2.00
C -1.27 3.18 -2.67
H -1.62 -0.31 3.23
H -1.40 1.75 -5.18
C 0.18 -1.25 3.94
H 1.35 -2.83 4.47
H -0.40 -1.48 4.83
C 2.00 -2.20 2.66
C -2.56 3.73 -3.22
H -3.18 4.39 -2.63
C -1.54 0.82 -1.87

Structure: C(C[C@H]1CCN[C@H]2CCN[C@@H]2O1)C[C@H]1CS[C@@H]2C[C@H]12

44
C14H25N3O2
H 1.52 1.14 -0.80
H 2.68 2.34 4.41
C -2.13 1.77 -2.47
H 0.93 -0.87 2.40
H -0.32 0.66 -2.46
C 0.27 0.40 0.81
C -0.42 -0.72 0.02
H 1.19 2.32 0.45
H -0.75 -1.67 -3.18
H -4.12 -2.30 0.35
C 1.38 -0.18 1.67
C -1.54 -0.13 -0.86
N -0.33 2.06 -0.95
H -2.29 0.27 -0.17
H 2.25 -0.11 4.13
H -0.47 0.85 1.49
C -1.83 -1.50 -3.09
O 2.01 0.88 2.34
O -3.42 -1.68 0.16
N 2.36 -0.97 0.93
H 4.05 2.23 3.31
C -3.44 1.59 -2.31
H 3.62 -0.22 3.02
C 0.75 1.51 -0.13
C 2.85 0.45 3.40
C 1.71 -2.05 0.20
C 0.61 -1.57 -0.74
N -3.11 -2.00 -1.19
C 3.46 1.68 4.04
H -2.36 -2.37 -3.44
H -3.85 0.85 -1.64
H -1.77 2.53 -3.14
H 2.47 -2.61 -0.34
H -0.91 -1.39 0.74
H -4.14 2.19 -2.87
H 0.11 -2.43 -1.19
H 1.28 -2.73 0.94
H 1.06 -1.00 -1.56
H 4.10 1.40 4.87
C -1.04 1.04 -1.72
H -1.00 2.53 -0.35
H -2.08 -0.65 -3.72
H 2.84 -0.35 0.28
C -2.20 -1.22 -1.66

Structure: C=C[C@H]1NC[C@H]2[C@H](CCN[C@H]2OCC)[C@@H]1/C(C)=N\O

44
C14H25N3O2
C 0.91 2.60 -3.76
H -2.45 0.68 -1.61
C -0.55 0.43 0.63
C -0.64 0.09 2.12
H 1.14 -0.80 0.26
H 2.56 1.12 4.15
O 0.68 0.11 2.63
C 1.12 1.39 -3.23
C 0.94 1.03 -1.79
H 1.04 -1.09 -2.03
C 0.31 -0.37 -1.64
C -0.61 -2.01 0.11
C 0.12 -0.70 -0.14
H -1.25 -3.19 1.82
H 1.07 2.78 -4.81
H -1.24 0.85 2.63
H 1.18 1.70 0.80
H -0.43 -3.26 -3.69
H 0.35 -1.00 4.34
H -1.62 -1.95 -0.29
H -1.58 0.53 0.29
C 0.74 -0.03 4.04
H 2.80 -0.62 3.97
H -0.34 2.57 0.89
H -2.82 0.04 -3.22
C -0.94 -0.58 -2.48
H -2.25 -1.13 2.22
N -1.26 -1.20 2.39
H 0.60 3.43 -3.14
H -1.66 1.36 -3.03
N 0.30 2.09 -1.03
H 2.29 0.04 5.53
H 0.33 -2.46 1.99
O -0.12 -2.59 -3.08
H -0.62 2.28 -1.42
C 2.19 0.14 4.45
H 1.94 0.93 -1.35
H -0.11 -2.84 -0.40
N -1.15 -1.63 -3.18
H 0.11 0.74 4.50
H 1.45 0.58 -3.87
C -0.67 -2.29 1.61
C -2.03 0.44 -2.58
C 0.17 1.76 0.38

Structure: C=C[C@H]1NC[C@H]2[C@@H](CCN[C@H]2OCC)[C@H]1/C(C)=N\O